Tautomeric equilibria, computed (gas phase, 298.15 K, machine-learned potential, ±0.5 kcal/mol):

tautomer A: tautomer B | ΔH (A to B) (kcal/mol) | ΔG (A to B) (kcal/mol) | B at equilibrium (%)
CC1CCC(=O)C(O)C1: CC1CCC(O)=C(O)C1 | 9.3 | 8.9 | <1
CC1CCC(=O)C(O)C1: CC1CC=C(O)C(O)C1 | 11.6 | 11.6 | <1
CC1CCC(=O)C(O)C1: CC1C=C(O)C(O)CC1 | 11.9 | 11.8 | <1
CC1CCC(=O)C(O)C1: CC1CCC(O)C(=O)C1 | -0.3 | -0.3 | 61
COC(=O)C1c2onnc2SC1N: COC(=O)C1=C2ONN=C2SC1N | 12.1 | 12.1 | <1
COC(=O)C1c2onnc2SC1N: COC(O)=C1c2onnc2SC1N | 14.0 | 14.1 | <1
NC(=O)CC(O)C[N+](=O)[O-]: N=C(O)CC(O)C=[N+]([O-])O | 26.3 | 26.6 | <1
NC(=O)CC(O)C[N+](=O)[O-]: NC(O)=CC(O)C=[N+]([O-])O | 35.1 | 35.0 | <1
NC(=O)CC(O)C[N+](=O)[O-]: NC(O)=CC(O)C[N+](=O)[O-] | 21.4 | 21.6 | <1
NC(=O)CC(O)C[N+](=O)[O-]: NC(=O)CC(O)C=[N+]([O-])O | 12.4 | 11.7 | <1
CS(=O)C(C=O)C=C[SiH3]: CS(=O)C(C=C[SiH3])=CO | -4.0 | -2.8 | >99
COC(=O)CSCS: COC(O)=CSCS | 24.3 | 24.0 | <1
C=CC=C(C(=O)CC=C)C1CO1: C=CC=C(C(=O)C=CC)C1CO1 | -3.0 | -2.8 | >99
C=CC=C(C(=O)CC=C)C1CO1: C=CC=C(O)C(=CC=C)C1CO1 | 4.7 | 5.1 | <1